## Isomers, computed (gas phase, 298.15 K, ±0.014 eV)

### C7H9F2N7O4S

isomer,ΔH relative to the lowest isomer listed (eV)
CS[C@H](OCO)O[C@@](c1nnon1)(c1nnn[nH]1)C(F)F,0.000
CS[C@H](OCO)O[C@](c1nnon1)(c1nnn[nH]1)C(F)F,0.032

### C4H8FNO4S

isomer,ΔH relative to the lowest isomer listed (eV)
CC(=O)OCS(=O)(=O)NCF,0.000
CS(=O)(=O)[C@H](N)C(=O)OCF,0.193
CS(=O)(=O)COC(=O)[C@H](N)F,0.229

### C15H24N2OS4

isomer,ΔH relative to the lowest isomer listed (eV)
CS[C@H]1CSC[C@H]2C[C@@H](Sc3nncs3)[C@@H](CCO)CC[C@@H]21,0.000
CS[C@H]1CSC[C@H]2C[C@@H](Sc3nncs3)[C@@H](CCO)CC[C@H]21,0.097
CS[C@H]1CSC[C@H]2C[C@@H](Sc3nncs3)[C@H](CCO)CC[C@@H]21,0.112
CS[C@H]1CSC[C@H]2C[C@H](Sc3nncs3)[C@H](CCO)CC[C@@H]21,0.132